Effects of one substituent, calculated (isolated molecules, 298.15 K, ±0.5 kcal/mol):

**Bond dissociation enthalpy**

substituent,molecule,product,bond dissociation enthalpy (kcal/mol)
trimethylsilyl,C[Si](C)(C)C(Cl)CCS,[CH2]C(Cl)[Si](C)(C)C + [CH2]S,82.7
hydroxymethyl,OCC(Cl)CCS,[CH2]C(Cl)CO + [CH2]S,83.5
H,SCCCCl,[CH2]S + [CH2]CCl,83.7
propargyl,C#CCC(Cl)CCS,C#CCC([CH2])Cl + [CH2]S,84.2
benzyl,SCCC(Cl)Cc1ccccc1,[CH2]S + [CH2]C(Cl)Cc1ccccc1,84.4
cyanomethyl,N#CCC(Cl)CCS,[CH2]C(Cl)CC#N + [CH2]S,84.4

substituent,molecule,product,bond dissociation enthalpy (kcal/mol)
4-cyanophenyl,COCCCc1ccc(C#N)cc1,COCC[CH]c1ccc(C#N)cc1 + [H],88.5
hydroxy,COCCCO,COCC[CH]O + [H],93.5
carbamoyl,COCCCC(N)=O,COCC[CH]C(N)=O + [H],95.0
dihydroxyboryl,COCCCB(O)O,COCC[CH]B(O)O + [H],95.2
cyclopropyl,COCCCC1CC1,COCC[CH]C1CC1 + [H],97.6
acetoxy,COCCCOC(C)=O,COCC[CH]OC(C)=O + [H],98.7
benzyl,COCCCCc1ccccc1,COCC[CH]Cc1ccccc1 + [H],99.4
tert-butyl,COCCCC(C)(C)C,COCC[CH]C(C)(C)C + [H],99.5
H,CCCOC,[CH2]CCOC + [H],101.6
trifluoromethyl,COCCCC(F)(F)F,COCC[CH]C(F)(F)F + [H],102.3

**Imine formation with methylamine with CN**

substituent,molecule,product,reaction enthalpy (kcal/mol)
H,Cc1ccc(CC=O)cc1,CN=CCc1ccc(C)cc1 + O,-5.2
vinyl,C=CC(=O)Cc1ccc(C)cc1,C=CC(Cc1ccc(C)cc1)=NC + O,-1.7
cyanomethyl,Cc1ccc(CC(=O)CC#N)cc1,CN=C(CC#N)Cc1ccc(C)cc1 + O,-1.4
hydroxymethyl,Cc1ccc(CC(=O)CO)cc1,CN=C(CO)Cc1ccc(C)cc1 + O,-1.2
2-thienyl,Cc1ccc(CC(=O)c2cccs2)cc1,CN=C(Cc1ccc(C)cc1)c1cccs1 + O,-0.7
methyl,CC(=O)Cc1ccc(C)cc1,CN=C(C)Cc1ccc(C)cc1 + O,-0.7
2-furyl,Cc1ccc(CC(=O)c2ccco2)cc1,CN=C(Cc1ccc(C)cc1)c1ccco1 + O,-0.4
4-fluorophenyl,Cc1ccc(CC(=O)c2ccc(F)cc2)cc1,CN=C(Cc1ccc(C)cc1)c1ccc(F)cc1 + O,-0.3
cyclobutyl,Cc1ccc(CC(=O)C2CCC2)cc1,CN=C(Cc1ccc(C)cc1)C1CCC1 + O,0.6